# Geometry of CCO[C@@H]1[C@@H](C#N)CCC[C@H]1C(=O)N(B(O)O)c1ccccc1, C16H21BN2O4 (calculated, gas phase, Å, at the energy minimum)

44
CCO[C@@H]1[C@@H](C#N)CCC[C@H]1C(=O)N(B(O)O)c1ccccc1 C16H21BN2O4
C 0.3025 -1.6189 -2.5336
C 1.4870 -0.6870 -2.6580
O 1.7274 0.0308 -1.4380
C 0.9763 1.2241 -1.2619
C 1.8803 2.4364 -1.5186
C 2.3785 2.4163 -2.8959
N 2.7380 2.4126 -3.9952
C 1.1541 3.7542 -1.2256
C 0.6431 3.7632 0.2074
C -0.2695 2.5722 0.4622
C 0.4478 1.2504 0.1685
C -0.5461 0.1116 0.3547
O -1.6263 0.1660 -0.2016
N -0.2228 -0.9172 1.2230
B 1.1166 -1.3347 1.6816
O 1.2235 -2.1001 2.8013
O 2.2597 -1.0307 1.0335
C -1.3339 -1.7446 1.6143
C -2.0397 -1.4328 2.7712
C -3.0918 -2.2465 3.1811
C -3.4396 -3.3637 2.4314
C -2.7346 -3.6676 1.2709
C -1.6804 -2.8608 0.8619
H -0.6142 -1.0746 -2.3094
H 0.1616 -2.1611 -3.4682
H 0.4773 -2.3442 -1.7394
H 1.3543 0.0260 -3.4717
H 2.4036 -1.2412 -2.8475
H 0.1267 1.2396 -1.9520
H 2.7452 2.3398 -0.8564
H 1.8313 4.5874 -1.4092
H 0.3178 3.8585 -1.9209
H 0.1056 4.6912 0.4012
H 1.4915 3.7360 0.8968
H -1.1556 2.6316 -0.1714
H -0.6163 2.5682 1.4965
H 1.2953 1.1449 0.8469
H 0.3822 -2.2729 3.2269
H 2.1393 -0.6927 0.1318
H -1.7648 -0.5536 3.3384
H -3.6381 -2.0042 4.0814
H -4.2575 -3.9946 2.7483
H -3.0059 -4.5332 0.6836
H -1.1291 -3.0841 -0.0404

Rotational constants (GHz): 0.496, 0.161, 0.151